## Bonds broken and formed, computed (isolated molecules, 298.15 K, bond dissociation enthalpies in kcal/mol, from a machine-learned potential, ±0.5 kcal/mol)

CC(=O)Nc1cc(S)nc(C(C)C)c1 + [H][H] (hydrogen) -> S (hydrogen sulfide) + CC(=O)Nc1ccnc(C(C)C)c1
Broken: S-C in CC(=O)Nc1cc(S)nc(C(C)C)c1 85.0, H-H in [H][H] (hydrogen) 104.1
Formed: S-H in S (hydrogen sulfide) 90.9, C-H in CC(=O)Nc1ccnc(C(C)C)c1 107.0
ΔH = 189.1 - 197.9 = -8.8 kcal/mol

O=C(O)CC=CCCO + Br (hydrogen bromide) -> OCBr + CC=CCC(=O)O
Broken: C-C in O=C(O)CC=CCCO 74.3, Br-H in Br (hydrogen bromide) 87.2
Formed: C-Br in OCBr 68.7, C-H in CC=CCC(=O)O 87.6
ΔH = 161.5 - 156.3 = 5.2 kcal/mol

C=C(C)C#N + N (ammonia) -> C=C(C#N)CN + [H][H] (hydrogen)
Broken: C-H in C=C(C)C#N 89.4, N-H in N (ammonia) 107.2
Formed: C-N in C=C(C#N)CN 73.1, H-H in [H][H] (hydrogen) 104.1
ΔH = 196.6 - 177.2 = 19.4 kcal/mol